Vibrations of O=C(N[C@]1(Cc2ccccc2)C[C@H]2CCS[C@H]2O1)c1ccncn1, C18H19N3O2S, computed (isolated molecules, harmonic)

Frequencies (harmonic, cm-1): 16, 27, 33, 39, 49, 63, 77, 102, 120, 162, 167, 210, 231, 258, 261, 296, 314, 368, 377, 403, 414, 434, 456, 465, 481, 486, 536, 558, 581, 628, 643, 671, 673, 706, 713, 715, 722, 739, 767, 786, 817, 830, 844, 865, 872, 884, 887, 900, 915, 942, 946, 964, 985, 986, 992, 1006, 1010, 1011, 1019, 1024, 1051, 1054, 1071, 1080, 1086, 1103, 1137, 1144, 1167, 1173, 1186, 1187, 1201, 1208, 1216, 1229, 1236, 1244, 1274, 1297, 1313, 1315, 1323, 1327, 1332, 1350, 1356, 1363, 1373, 1375, 1420, 1476, 1483, 1490, 1492, 1496, 1502, 1534, 1541, 1603, 1632, 1632, 1655, 1737, 3048, 3052, 3059, 3060, 3077, 3094, 3102, 3114, 3131, 3147, 3166, 3180, 3184, 3188, 3197, 3197, 3206, 3232, 3563
Zero-point energy: 218.6 kcal/mol
Entropy at 298.15 K (vibrations below 60 cm^-1 counted as 60): 616.3 J/(mol K)
Rotational constants (GHz): 0.315, 0.161, 0.128